# Conformers, calculated (gas phase, atoms numbered as in the SMILES, hydrogens last, machine-learned potential, ±0.1 kcal/mol)

## Cc1nnc(/N=C(\NN)c2cc(CN)cc3n[nH]nc23)s1

conformer: shape, ΔE (kcal/mol)
- 1: N4-C5-N6-C7 2°; N6-C7-N8-N9 169°; C7-N8-N9-H26 -47°; N6-C7-C10-C11 -44°; C11-C12-C13-N14 166°; hydrogen bond N8-H···N4 1.88 Å; hydrogen bond N9-H···N19 2.17 Å, 0.00
- 2: N4-C5-N6-C7 5°; N6-C7-N8-N9 167°; C7-N8-N9-H26 72°; N6-C7-C10-C11 -42°; C11-C12-C13-N14 -168°; hydrogen bond N8-H···N4 1.88 Å; hydrogen bond N9-H···N19 2.16 Å, 0.07
- 3: N4-C5-N6-C7 3°; N6-C7-N8-N9 168°; C7-N8-N9-H26 -47°; N6-C7-C10-C11 -44°; C11-C12-C13-N14 -57°; hydrogen bond N8-H···N4 1.88 Å; hydrogen bond N9-H···N19 2.18 Å, 0.09
- 4: N4-C5-N6-C7 -6°; N6-C7-N8-N9 -168°; C7-N8-N9-H26 132°; N6-C7-C10-C11 44°; C11-C12-C13-N14 -70°; hydrogen bond N8-H···N4 1.86 Å, 0.48

## Cc1nnc(/N=C\c2cc(Cl)c(C)nn2)o1

- 1: N4-C5-N6-C7 45°; N6-C7-C8-C9 -25°, 0.00
- 2: N4-C5-N6-C7 -49°; N6-C7-C8-C9 27°, 0.01
- 3: N4-C5-N6-C7 43°; N6-C7-C8-C9 25°, 0.72
- 4: N4-C5-N6-C7 -103°; N6-C7-C8-C9 18°, 1.49
- 5: N4-C5-N6-C7 -63°; N6-C7-C8-C9 145°, 1.71

## Cc1nnc(/N=N/[C@]2(OC(F)(F)F)Cc3nncnc32)[nH]1

- 1: N4-C5-N6-N7 177°; N6-N7-C8-O9 164°; N7-C8-O9-C10 87°; C8-O9-C10-F11 -44°, 0.00
- 2: N4-C5-N6-N7 179°; N6-N7-C8-O9 160°; N7-C8-O9-C10 53°; C8-O9-C10-F11 154°, 0.05
- 3: N4-C5-N6-N7 179°; N6-N7-C8-O9 163°; N7-C8-O9-C10 -56°; C8-O9-C10-F11 90°, 0.28
- 4: N4-C5-N6-N7 -180°; N6-N7-C8-O9 172°; N7-C8-O9-C10 -55°; C8-O9-C10-F11 -31°, 0.32

## Cc1nnc(NC(=O)C2(N)CCC2)s1

- 1: N4-C5-N6-C7 180°; C5-N6-C7-O8 -1°; N6-C7-C9-N10 25°; C7-C9-N10-H19 76°, 0.00
- 2: N4-C5-N6-C7 179°; C5-N6-C7-O8 1°; N6-C7-C9-N10 -17°; C7-C9-N10-H19 156°, 0.55
- 3: N4-C5-N6-C7 -180°; C5-N6-C7-O8 0°; N6-C7-C9-N10 180°; C7-C9-N10-H19 -57°, 3.76

## Cc1nnc(NC(=O)N(C=O)[C@]2(S(C)(=O)=O)C[C@H]2NOCCO)s1

- 1: N4-C5-N6-C7 -180°; C5-N6-C7-O8 -4°; N6-C7-N9-C10 157°; C7-N9-C10-O11 178°; C7-N9-C12-S13 94°; hydrogen bond N6-H···O16 1.91 Å; hydrogen bond N19-H···O15 2.16 Å, 0.00
- 2: N4-C5-N6-C7 -180°; C5-N6-C7-O8 -3°; N6-C7-N9-C10 157°; C7-N9-C10-O11 179°; C7-N9-C12-S13 94°; hydrogen bond N6-H···O16 1.91 Å; hydrogen bond N19-H···O15 2.15 Å, 0.36
- 3: N4-C5-N6-C7 178°; C5-N6-C7-O8 2°; N6-C7-N9-C10 12°; C7-N9-C10-O11 -10°; C7-N9-C12-S13 -89°; hydrogen bond N6-H···O11 1.83 Å, 2.89
- 4: N4-C5-N6-C7 -178°; C5-N6-C7-O8 1°; N6-C7-N9-C10 3°; C7-N9-C10-O11 -5°; C7-N9-C12-S13 -91°; hydrogen bond N6-H···O11 1.84 Å; hydrogen bond O23-H···O8 1.94 Å, 4.47
- 5: N4-C5-N6-C7 -177°; C5-N6-C7-O8 3°; N6-C7-N9-C10 -162°; C7-N9-C10-O11 -180°; C7-N9-C12-S13 -94°; hydrogen bond N6-H···O16 2.00 Å; hydrogen bond N19-H···O15 2.15 Å, 7.36

## Cc1nnc(NC(=O)N(C=O)[C@]2(S(C)(=O)=O)C[C@@H]2NOCCO)s1

- 1: N4-C5-N6-C7 170°; C5-N6-C7-O8 14°; N6-C7-N9-C10 -161°; C7-N9-C10-O11 -178°; C7-N9-C12-S13 -96°; hydrogen bond N6-H···O15 1.95 Å; hydrogen bond O23-H···O8 1.96 Å, 0.00
- 2: N4-C5-N6-C7 172°; C5-N6-C7-O8 12°; N6-C7-N9-C10 -157°; C7-N9-C10-O11 180°; C7-N9-C12-S13 -95°; hydrogen bond N6-H···O16 1.91 Å, 2.19
- 3: N4-C5-N6-C7 -180°; C5-N6-C7-O8 0°; N6-C7-N9-C10 8°; C7-N9-C10-O11 -5°; C7-N9-C12-S13 -93°; hydrogen bond N6-H···O11 1.83 Å, 4.07
- 4: N4-C5-N6-C7 11°; C5-N6-C7-O8 1°; N6-C7-N9-C10 7°; C7-N9-C10-O11 -6°; C7-N9-C12-S13 -91°; hydrogen bond N6-H···O11 1.77 Å, 7.95
- 5: N4-C5-N6-C7 178°; C5-N6-C7-O8 1°; N6-C7-N9-C10 10°; C7-N9-C10-O11 -8°; C7-N9-C12-S13 -86°; hydrogen bond N6-H···O11 1.83 Å, 9.04